Calculated bond strengths (gas phase, 298.15 K, some bonds left out, ±0.5 kcal/mol):

C#CC1CCCC(C#C)N1:

bond	radicals formed	bond dissociation enthalpy (kcal/mol)
C-H	C#C[C]1CCCC(C#C)N1 + hydrogen atom, [H]	81.7
N-H	C#CC1CCCC(C#C)[N]1 + hydrogen atom, [H]	98.1
C-H	C#CC1C[CH]CC(C#C)N1 + hydrogen atom, [H]	99.5
C-H	C#CC1[CH]CCC(C#C)N1 + hydrogen atom, [H]	101.4
C-C	[C]#C + C#CC1CCC[CH]N1	117.3
C-H	[C]#CC1CCCC(C#C)N1 + hydrogen atom, [H]	132.2

C#CC1CCCC(C(=O)O)N1:

bond	radicals formed	bond dissociation enthalpy (kcal/mol)
C-H	C#C[C]1CCCC(C(=O)O)N1 + hydrogen atom, [H]	82.0
C-C	C#CC1CCC[CH]N1 + O=[C]O	85.6
N-H	C#CC1CCCC(C(=O)O)[N]1 + hydrogen atom, [H]	96.1
C-H	C#CC1C[CH]CC(C(=O)O)N1 + hydrogen atom, [H]	100.0
C-H	C#CC1CC[CH]C(C(=O)O)N1 + hydrogen atom, [H]	101.2
C-H	C#CC1[CH]CCC(C(=O)O)N1 + hydrogen atom, [H]	101.7
C-O	C#CC1CCCC([C]=O)N1 + hydroxyl radical, [OH]	109.2
C-C	[C]#C + O=C(O)C1CCC[CH]N1	117.2
C-H	[C]#CC1CCCC(C(=O)O)N1 + hydrogen atom, [H]	134.1

C#CC1CCCC(C=C)N1:

bond	radicals formed	bond dissociation enthalpy (kcal/mol)
C-H	C#CC1CCC[C](C=C)N1 + hydrogen atom, [H]	78.6
C-H	C#C[C]1CCCC(C=C)N1 + hydrogen atom, [H]	80.7
C-C	C#CC1CCC[CH]N1 + vinyl radical, [CH]=C	94.3
N-H	C#CC1CCCC(C=C)[N]1 + hydrogen atom, [H]	97.1
C-H	C#CC1C[CH]CC(C=C)N1 + hydrogen atom, [H]	99.0
C-H	C#CC1[CH]CCC(C=C)N1 + hydrogen atom, [H]	100.8
C-H	C#CC1CC[CH]C(C=C)N1 + hydrogen atom, [H]	101.0
C-H	C#CC1CCCC([C]=C)N1 + hydrogen atom, [H]	109.4
C-H	[CH]=CC1CCCC(C#C)N1 + hydrogen atom, [H]	111.6
C-C	[C]#C + C=CC1CCC[CH]N1	116.7
C-H	[C]#CC1CCCC(C=C)N1 + hydrogen atom, [H]	133.2